## Calculated enthalpies of homolysis (gas phase, 298.15 K, some bonds left out, from a machine-learned potential, ±0.02 eV)

### OB(O)C[SiH2]Cc1ccccc1

bond: radicals formed | enthalpy of homolysis (eV)
B-O: hydroxyl radical, [OH] + O[B]C[SiH2]Cc1ccccc1 | 6.472
C-B: O[B]O + [CH2][SiH2]Cc1ccccc1 | 4.653
C-Si: [CH2]B(O)O + [SiH2]Cc1ccccc1 | 3.899
C-Si: OB(O)C[SiH2] + benzyl radical, [CH2]c1ccccc1 | 3.432
C-C: [CH2][SiH2]CB(O)O + phenyl radical, [c]1ccccc1 | 4.489
O-H: [O]B(O)C[SiH2]Cc1ccccc1 + hydrogen atom, [H] | 4.993
C-H: OB(O)[CH][SiH2]Cc1ccccc1 + hydrogen atom, [H] | 4.277
Si-H: OB(O)C[SiH]Cc1ccccc1 + hydrogen atom, [H] | 4.048
C-H: OB(O)C[SiH2][CH]c1ccccc1 + hydrogen atom, [H] | 3.893
C-H: OB(O)C[SiH2]Cc1[c]cccc1 + hydrogen atom, [H] | 4.866
C-H: OB(O)C[SiH2]Cc1c[c]ccc1 + hydrogen atom, [H] | 4.908
C-H: OB(O)C[SiH2]Cc1cc[c]cc1 + hydrogen atom, [H] | 4.962

### OB(O)C[SiH3]

B-O: hydroxyl radical, [OH] + O[B]C[SiH3] | 6.412
C-B: O[B]O + [CH2][SiH3] | 4.546
C-Si: [CH2]B(O)O + [SiH3] | 3.712
O-H: [O]B(O)C[SiH3] + hydrogen atom, [H] | 4.946
C-H: OB(O)[CH][SiH3] + hydrogen atom, [H] | 4.237
Si-H: OB(O)C[SiH2] + hydrogen atom, [H] | 3.989

### OB(O)[SiH2]Cc1ccc(F)cc1

B-O: hydroxyl radical, [OH] + O[B][SiH2]Cc1ccc(F)cc1 | 6.315
B-Si: O[B]O + Fc1ccc(C[SiH2])cc1 | 3.800
C-Si: OB(O)[SiH2] + [CH2]c1ccc(F)cc1 | 3.133
C-C: [CH2][SiH2]B(O)O + Fc1cc[c]cc1 | 4.444
C-F: OB(O)[SiH2]Cc1cc[c]cc1 + fluorine atom, [F] | 5.446
Si-H: OB(O)[SiH]Cc1ccc(F)cc1 + hydrogen atom, [H] | 3.846
C-H: OB(O)[SiH2][CH]c1ccc(F)cc1 + hydrogen atom, [H] | 3.840
C-H: OB(O)[SiH2]Cc1[c]cc(F)cc1 + hydrogen atom, [H] | 4.871
C-H: OB(O)[SiH2]Cc1c[c]c(F)cc1 + hydrogen atom, [H] | 4.984

### OB(O)[SiH2]Cc1cccs1

B-O: hydroxyl radical, [OH] + O[B][SiH2]Cc1cccs1 | 6.326
B-Si: O[B]O + [SiH2]Cc1cccs1 | 3.858
C-Si: OB(O)[SiH2] + [CH2]c1cccs1 | 3.058
C-C: [CH2][SiH2]B(O)O + [c]1cccs1 | 4.675
Si-H: OB(O)[SiH]Cc1cccs1 + hydrogen atom, [H] | 3.912
C-H: OB(O)[SiH2][CH]c1cccs1 + hydrogen atom, [H] | 3.683
C-H: OB(O)[SiH2]Cc1[c]ccs1 + hydrogen atom, [H] | 4.984
C-H: OB(O)[SiH2]Cc1c[c]cs1 + hydrogen atom, [H] | 5.082
C-H: OB(O)[SiH2]Cc1cc[c]s1 + hydrogen atom, [H] | 5.090

### OCC[SiH2]Cc1ccccc1

C-O: hydroxyl radical, [OH] + [CH2]C[SiH2]Cc1ccccc1 | 4.017
C-C: [CH2]O + [CH2][SiH2]Cc1ccccc1 | 3.683
C-Si: [CH2]CO + [SiH2]Cc1ccccc1 | 3.861
C-Si: OCC[SiH2] + benzyl radical, [CH2]c1ccccc1 | 3.401
C-C: [CH2][SiH2]CCO + phenyl radical, [c]1ccccc1 | 4.446
O-H: [O]CC[SiH2]Cc1ccccc1 + hydrogen atom, [H] | 4.563
C-H: O[CH]C[SiH2]Cc1ccccc1 + hydrogen atom, [H] | 4.093
C-H: OC[CH][SiH2]Cc1ccccc1 + hydrogen atom, [H] | 4.228
Si-H: OCC[SiH]Cc1ccccc1 + hydrogen atom, [H] | 4.054
C-H: OCC[SiH2][CH]c1ccccc1 + hydrogen atom, [H] | 3.879
C-H: OCC[SiH2]Cc1[c]cccc1 + hydrogen atom, [H] | 4.880
C-H: OCC[SiH2]Cc1c[c]ccc1 + hydrogen atom, [H] | 4.867
C-H: OCC[SiH2]Cc1cc[c]cc1 + hydrogen atom, [H] | 4.895

### [SiH3]CC1CCC1

C-Si: [SiH3] + [CH2]C1CCC1 | 3.689
C-C: [CH2][SiH3] + [CH]1CCC1 | 3.804
Si-H: [SiH2]CC1CCC1 + hydrogen atom, [H] | 4.005
C-H: [SiH3][CH]C1CCC1 + hydrogen atom, [H] | 4.205
C-H: [SiH3]C[C]1CCC1 + hydrogen atom, [H] | 4.187
C-H: [SiH3]CC1[CH]CC1 + hydrogen atom, [H] | 4.358
C-H: [SiH3]CC1C[CH]C1 + hydrogen atom, [H] | 4.345

### [SiH3]C[SiH2]S

C-Si: [SiH3] + [CH2][SiH2]S | 3.820
C-Si: [CH2][SiH3] + [SiH2]S | 3.831
S-Si: [SiH2]C[SiH3] + sulfanyl radical, [SH] | 3.921
Si-H: [SiH2]C[SiH2]S + hydrogen atom, [H] | 3.979
C-H: [SiH3][CH][SiH2]S + hydrogen atom, [H] | 4.294
Si-H: [SiH3]C[SiH]S + hydrogen atom, [H] | 3.933
S-H: [SiH3]C[SiH2][S] + hydrogen atom, [H] | 3.890

### [SiH3]Cc1ccc(Cl)cc1

C-Si: [SiH3] + [CH2]c1ccc(Cl)cc1 | 3.241
C-C: [CH2][SiH3] + Clc1cc[c]cc1 | 4.419
C-Cl: [SiH3]Cc1cc[c]cc1 + chlorine atom, [Cl] | 4.217
Si-H: [SiH2]Cc1ccc(Cl)cc1 + hydrogen atom, [H] | 3.999
C-H: [SiH3][CH]c1ccc(Cl)cc1 + hydrogen atom, [H] | 3.821
C-H: [SiH3]Cc1[c]cc(Cl)cc1 + hydrogen atom, [H] | 4.893
C-H: [SiH3]Cc1c[c]c(Cl)cc1 + hydrogen atom, [H] | 4.958